Geometry, calculated (isolated molecules, Å, at the energy minimum)

**C[C@@H](CCOc1cnoc1)[C@@H]1C[C@H](CN)CS1, C12H20N2O2S**

37
C[C@@H](CCOc1cnoc1)[C@@H]1C[C@H](CN)CS1 C12H20N2O2S
H 0.0919 0.1204 -0.5019
H -0.1508 -3.0249 0.3035
H 1.4291 -3.1215 -1.6013
C 0.0217 -1.5533 2.5407
N 4.1112 -0.0010 -3.8348
H 4.5423 0.3264 -1.8409
H -3.5218 0.4324 1.2535
H -3.4955 3.1820 0.6968
H -3.6836 0.7503 -0.4815
H 0.4003 -1.6804 -1.6714
C 2.3552 -1.3455 -3.5545
H 0.0769 1.7732 1.2464
C 0.7640 -2.4259 0.3283
O 3.1378 -0.7453 -4.4793
C 0.5178 -1.1597 1.1545
H -2.7776 2.6338 2.2083
C -0.7675 1.0872 1.1891
H 1.5258 -3.0277 0.8274
C -1.9573 1.7042 0.4671
N -1.5783 4.0044 1.2097
H -1.4314 4.3635 0.2749
C 2.7924 -1.0134 -2.3119
H -1.9320 4.7745 1.7606
H -1.6363 2.0082 -0.5358
S -2.0136 -0.9308 -0.0468
H -1.0742 0.8392 2.2079
H 0.6697 -2.3203 2.9647
C -0.4020 -0.1773 0.4250
H 0.0197 -0.7093 3.2277
C 3.9032 -0.1628 -2.5558
H -0.9904 -1.9556 2.4861
H 1.4768 -0.6440 1.2595
O 2.3505 -1.3494 -1.0857
C -2.9718 0.5740 0.3221
C -2.5474 2.9104 1.1769
C 1.1892 -2.1793 -1.0999
H 1.5561 -1.9568 -3.9294

Rotational constants (GHz): 0.591, 0.205, 0.179

**C[C@@H](CCOc1cnoc1)[C@H]1C[C@@H](CN)CS1, C12H20N2O2S**

37
C[C@@H](CCOc1cnoc1)[C@H]1C[C@@H](CN)CS1 C12H20N2O2S
C -1.6559 -0.6491 2.0989
H 0.0343 0.5846 1.8052
H -1.5648 -2.2491 -0.1604
H 2.8382 2.8685 -1.6703
H -4.3822 -1.1737 2.8257
H 3.2200 0.5377 -2.1491
S 1.4037 1.7281 -0.1096
C -2.6656 -0.6959 4.1898
H 2.4728 0.1596 -4.5007
H 1.8348 -0.6362 -0.1596
H 0.1635 -2.5910 -0.1800
H 3.4348 2.2762 -5.3319
H 1.4128 1.5602 -4.3682
H -0.6345 -1.9467 -1.6162
H -2.0005 -0.4100 6.3228
H 4.3224 1.6803 -4.1131
C -0.2984 -0.4036 1.4840
C -0.6029 -1.8961 -0.5293
H -2.0217 -1.6605 1.9018
C -3.9222 -1.0108 3.7820
H 0.2123 0.3099 -2.5455
C 1.1589 -0.0310 -2.1119
C 1.9673 2.2276 -1.7650
C 2.3557 1.1365 -4.0154
C 2.2653 0.9345 -2.5131
N 3.4215 2.0818 -4.3402
H -1.0595 0.2060 -0.4282
H 1.3511 -1.0402 -2.4781
H 1.1803 2.7849 -2.2741
C -0.2979 -0.4805 -0.0425
H -2.3911 0.0664 1.7147
H 0.4107 -1.1319 1.8862
O -4.7273 -1.1295 4.8622
C 1.0487 -0.0094 -0.5905
C -2.7710 -0.6319 5.6048
N -3.9869 -0.8874 6.0071
O -1.5267 -0.4786 3.5076

Rotational constants (GHz): 1.550, 0.120, 0.115

**C[C@@H](CCOc1cnoc1)[C@H]1C[C@H](CN)CS1, C12H20N2O2S**

37
C[C@@H](CCOc1cnoc1)[C@H]1C[C@H](CN)CS1 C12H20N2O2S
H -5.1801 -2.0232 -1.2700
H -2.7354 -2.6212 -1.3448
C 2.0232 0.0361 1.9193
H -1.3946 1.6943 0.6021
H 1.6626 -1.3168 0.3181
H -1.2697 0.8794 -1.9420
C -3.2792 -1.9487 -2.0184
C -0.6958 1.0771 1.1634
H -1.4172 -1.3531 0.1152
H 4.4321 3.1151 0.2566
H -3.6221 -2.5533 -2.8586
H 1.4911 0.5540 2.7231
H 0.6693 0.7648 -0.4635
N 5.1326 3.3525 2.1864
N -4.4560 -1.3315 -1.4073
C 3.5845 1.7508 1.8370
C 0.0957 0.1558 0.2394
C -2.3212 -0.8912 -2.5569
C -1.0650 -1.5407 -3.1316
H -1.2737 -2.4940 -3.6150
C 3.9184 1.7527 3.1539
H -0.5754 -0.8841 -3.8477
O 2.7196 0.9984 1.1320
C 4.3851 2.7831 1.2794
H 0.5157 -1.4228 1.6475
O 4.8469 2.7093 3.3790
H -0.0356 1.7514 1.7069
H -1.2665 0.4982 1.8937
C -1.8155 0.0561 -1.4735
S 0.0572 -1.8299 -1.7223
C -0.8529 -0.7206 -0.5781
H 2.7475 -0.6453 2.3749
H -2.6362 0.4910 -0.9035
C 1.0757 -0.7221 1.0197
H 3.6130 1.1753 4.0061
H -2.8449 -0.3268 -3.3308
H -4.2331 -0.9704 -0.4894

Rotational constants (GHz): 1.210, 0.143, 0.138

**c1cc2c(nn1)OCN2, C5H5N3O**

14
c1cc2c(nn1)OCN2 C5H5N3O
H -1.6602 -1.7965 -1.2396
H -0.6100 1.9714 1.4080
C -0.2150 0.3500 0.0321
H 1.5480 1.5018 2.6088
H -2.1471 0.4834 -0.6619
C 0.7421 -0.6420 -0.2470
N 2.1221 -0.0415 1.4367
H -1.0944 -0.9163 -2.6929
C 1.2582 0.9028 1.7567
C -0.9921 -1.0157 -1.6162
C 0.0421 1.1715 1.0912
N 1.8513 -0.8612 0.3835
O 0.3572 -1.3744 -1.3279
N -1.2024 0.2665 -0.9317

Rotational constants (GHz): 3.944, 1.669, 1.186

**CN(C)C(=O)C(=O)C1CC1, C7H11NO2**

21
CN(C)C(=O)C(=O)C1CC1 C7H11NO2
H -2.6676 -1.7441 0.3394
O 1.1957 -1.1607 0.0643
H 2.0030 -0.2215 2.3679
N -1.5049 -0.5109 -0.8493
H -2.6958 -1.0997 -2.4612
C -2.5845 -0.2535 -1.7820
H -3.5211 -0.1140 -1.2418
H -2.3514 0.6414 -2.3475
C 1.4167 1.1115 0.7062
H 3.3907 0.1937 0.3666
C -1.6453 -1.7037 -0.0365
C 2.9245 1.0495 0.8301
H 2.0305 1.5631 2.7908
C 2.0889 0.8004 2.0305
O -0.3799 1.3655 -1.4812
C -0.4561 0.3366 -0.8218
C 0.7622 -0.0264 0.0327
H -1.4516 -2.6011 -0.6246
H 3.4500 1.9874 0.7476
H -0.9616 -1.6893 0.8021
H 0.9576 2.0758 0.5677

Rotational constants (GHz): 2.858, 0.818, 0.704

**CCC(=O)O[C@@H](C)Cc1ccc(C)cc1, C13H18O2**

33
CCC(=O)O[C@@H](C)Cc1ccc(C)cc1 C13H18O2
C -2.6901 -1.9630 2.1553
C 0.4483 -0.6529 -0.5178
H -1.9151 0.3580 -1.5790
H -4.0367 -1.6431 3.8001
H 5.3412 3.1488 -1.7917
H -3.2912 -3.2427 0.5438
C 3.4110 2.2069 -1.9328
H -1.8255 -0.5717 3.5399
H -3.4334 -3.2907 3.6721
H -0.0275 0.1492 2.0184
C -3.7666 -2.4271 3.0951
O 2.2190 1.8664 0.1350
C -1.0129 0.7232 -2.0663
H 4.9301 2.1396 -0.4013
C -1.7575 -1.0035 2.5494
C -2.5776 -2.4986 0.8741
C 0.1329 0.7290 -1.0833
H 1.3932 -0.5916 0.0217
H 3.0094 2.8949 -2.6779
H -0.7835 0.0717 -2.9092
H 4.1766 3.7125 -0.5889
H -0.0614 1.4169 -0.2611
C 4.5329 2.8402 -1.1319
C -0.7436 -0.5953 1.6922
O 1.2843 1.2173 -1.8079
H -1.4966 -2.5204 -0.9775
H -4.6623 -2.7203 2.5503
H 0.5757 -1.3494 -1.3485
H -1.1996 1.7266 -2.4429
C -1.5639 -2.0902 0.0139
H 3.7573 1.3341 -2.4882
C 2.2650 1.7593 -1.0652
C -0.6319 -1.1342 0.4100

Rotational constants (GHz): 1.645, 0.237, 0.218